# Computed conformers (gas phase, atoms numbered as in the SMILES, hydrogens last, ±0.1 kcal/mol)

## O=Cc1ccncc1[N+](=O)[O-]

conformer: shape | energy above the lowest (kcal/mol)
1: O1-C2-C3-C4 23°; C7-C8-N9-O10 28° | 0.00
2: O1-C2-C3-C4 -151°; C7-C8-N9-O10 51° | 3.03

## O=Cc1cnccc1Br

conformer: shape; energy above the lowest (kcal/mol)
1: O1-C2-C3-C4 1°; 0.00
2: O1-C2-C3-C4 -179°; 1.73

## OCc1ccncc1C1CC1

conformer: shape | energy above the lowest (kcal/mol)
1: H12-O1-C2-C3 69°; O1-C2-C3-C4 8°; C7-C8-C9-C10 34° | 0.00
2: H12-O1-C2-C3 178°; O1-C2-C3-C4 -1°; C7-C8-C9-C10 -34° | 0.09
3: H12-O1-C2-C3 56°; O1-C2-C3-C4 87°; C7-C8-C9-C10 103° | 1.46

## OCc1ccncc1CO

1: H11-O1-C2-C3 -62°; O1-C2-C3-C4 -104°; C7-C8-C9-O10 112°; C8-C9-O10-H19 -61°; hydrogen bond O1-H···O10 1.95 Å | 0.00
2: H11-O1-C2-C3 62°; O1-C2-C3-C4 -113°; C7-C8-C9-O10 103°; C8-C9-O10-H19 63°; hydrogen bond O10-H···O1 1.97 Å | 0.56
3: H11-O1-C2-C3 -61°; O1-C2-C3-C4 -98°; C7-C8-C9-O10 116°; C8-C9-O10-H19 179°; hydrogen bond O1-H···O10 1.99 Å | 0.85
4: H11-O1-C2-C3 -178°; O1-C2-C3-C4 -116°; C7-C8-C9-O10 98°; C8-C9-O10-H19 60°; hydrogen bond O10-H···O1 2.00 Å | 1.34
5: H11-O1-C2-C3 -175°; O1-C2-C3-C4 13°; C7-C8-C9-O10 119°; C8-C9-O10-H19 -60° | 2.25

## OCc1ccncc1F

1: H10-O1-C2-C3 180°; O1-C2-C3-C4 0° | 0.00
2: H10-O1-C2-C3 73°; O1-C2-C3-C4 12° | 0.10

## OCc1cnccc1-c1ccccc1

1: H15-O1-C2-C3 176°; O1-C2-C3-C4 -88°; C7-C8-C9-C10 131° | 0.00
2: H15-O1-C2-C3 -67°; O1-C2-C3-C4 -117°; C7-C8-C9-C10 -119° | 0.05
3: H15-O1-C2-C3 180°; O1-C2-C3-C4 0°; C7-C8-C9-C10 90° | 1.63